Enthalpies of isomers of C10H10N2 (computed, gas phase, 298.15 K, machine-learned potential, ±0.2 kcal/mol):

isomer: enthalpy above the lowest of these (kcal/mol)
- N#C/C=N/CCc1ccccc1: 0.0
- N#C/C=N\CCc1ccccc1: 0.0